## Computed geometry of C=C[C@H]1CCSC[C@@H]1C(C)C, C10H18S (isolated molecules, Å, at the energy minimum)

29
C10H18S
H 0.64 3.18 -0.03
C -0.22 -0.08 0.63
H -0.64 -2.27 2.21
C 1.72 -1.54 -0.22
C 0.33 -2.31 1.72
C 0.65 0.74 1.58
C -0.44 0.66 -0.70
C -0.88 -0.47 -2.90
H -1.21 -0.19 1.11
H -1.27 2.48 -1.47
H -2.23 -0.47 -1.30
H 1.73 -1.03 -1.18
H 2.46 -1.07 0.43
H -0.86 3.91 0.52
C 0.33 -1.51 0.42
H -1.53 -1.03 -3.56
H 0.57 -3.35 1.52
H 0.08 -0.17 -3.29
H 2.03 -2.57 -0.39
H -0.35 -2.01 -0.26
C -1.13 2.02 -0.49
H 1.08 -1.94 2.42
H 0.54 0.85 -1.16
C -0.34 2.97 0.40
H 0.82 0.21 2.51
H -2.12 1.86 -0.06
H 1.62 0.95 1.12
S -0.12 2.31 2.06
C -1.26 -0.15 -1.66

Rotational constants (GHz): 1.113, 0.810, 0.533